**Enthalpies of isomers, calculated (isolated molecules, 298.15 K)**

**C14H15N3O3 (±0.3 kcal/mol)**

{"isomer": "COC(=O)/C=C/N(Cc1ccccc1)c1ncc(O)[nH]1", "enthalpy_above_the_lowest_of_these_kcal_per_mol": 0.0}
{"isomer": "COC(=O)/C=C\\N(Cc1ccccc1)c1ncc(O)[nH]1", "enthalpy_above_the_lowest_of_these_kcal_per_mol": 4.7}

**C7H9NO2 (±0.2 kcal/mol)**

{"isomer": "CC#C[C@H]1COC(=O)[C@@H]1N", "enthalpy_above_the_lowest_of_these_kcal_per_mol": 0.0}
{"isomer": "CC#C[C@H]1COC(=O)[C@H]1N", "enthalpy_above_the_lowest_of_these_kcal_per_mol": 0.5}

**C7H13NOS (±0.2 kcal/mol)**

{"isomer": "ON[C@]12CCC[C@H]1SCC2", "enthalpy_above_the_lowest_of_these_kcal_per_mol": 0.0}
{"isomer": "ON[C@]12CCC[C@@H]1SCC2", "enthalpy_above_the_lowest_of_these_kcal_per_mol": 7.7}

**C8H8N2O3 (±0.6 kcal/mol)**

{"isomer": "O=C(O)/C(Cc1ccncc1)=N/O", "enthalpy_above_the_lowest_of_these_kcal_per_mol": 0.0}
{"isomer": "C/C(=N\\O)c1ccc([N+](=O)[O-])cc1", "enthalpy_above_the_lowest_of_these_kcal_per_mol": 65.2}
{"isomer": "O=[N+]([O-])C/C(=N\\O)c1ccccc1", "enthalpy_above_the_lowest_of_these_kcal_per_mol": 70.0}

**C11H20O2 (±0.2 kcal/mol)**

{"isomer": "CC[C@H]1OCC[C@H]2CCOCC[C@@H]21", "enthalpy_above_the_lowest_of_these_kcal_per_mol": 0.0}
{"isomer": "CC[C@H]1OCC[C@@H]2CCOCC[C@@H]21", "enthalpy_above_the_lowest_of_these_kcal_per_mol": 1.0}
{"isomer": "CC[C@H]1OCC[C@H]2CCOCC[C@H]21", "enthalpy_above_the_lowest_of_these_kcal_per_mol": 1.1}
{"isomer": "CC[C@H]1OCC[C@@H]2CCOCC[C@H]21", "enthalpy_above_the_lowest_of_these_kcal_per_mol": 1.6}

**C7H8F2 (±0.4 kcal/mol)**

{"isomer": "C=CC1=C[C@H](C(F)F)C1", "enthalpy_above_the_lowest_of_these_kcal_per_mol": 0.0}
{"isomer": "CC#C/C=C\\CC(F)F", "enthalpy_above_the_lowest_of_these_kcal_per_mol": 3.2}
{"isomer": "C=C(C)C#CCC(F)F", "enthalpy_above_the_lowest_of_these_kcal_per_mol": 5.1}
{"isomer": "C=CCC=C=CC(F)F", "enthalpy_above_the_lowest_of_these_kcal_per_mol": 11.9}
{"isomer": "FC(F)CC#CC1CC1", "enthalpy_above_the_lowest_of_these_kcal_per_mol": 15.4}
{"isomer": "C#CC[C@H]1C[C@@H]1C(F)F", "enthalpy_above_the_lowest_of_these_kcal_per_mol": 16.2}
{"isomer": "FC(F)C=C=CC1CC1", "enthalpy_above_the_lowest_of_these_kcal_per_mol": 16.9}
{"isomer": "FC(F)[C@H]1C=C1C1CC1", "enthalpy_above_the_lowest_of_these_kcal_per_mol": 30.5}

**C6H11NOS (±0.19 kcal/mol)**

{"isomer": "C=C(N)CO/C=C\\SC", "enthalpy_above_the_lowest_of_these_kcal_per_mol": 0.0}
{"isomer": "C=C(N)CO/C=C/SC", "enthalpy_above_the_lowest_of_these_kcal_per_mol": 0.4}

**C5H9N5O4S2 (±0.7 kcal/mol)**

{"isomer": "Nc1cc(S(N)(=O)=O)c(N)c(S(N)(=O)=O)n1", "enthalpy_above_the_lowest_of_these_kcal_per_mol": 0.0}
{"isomer": "CN[C@H]1OCO[C@@H]1S(=O)(=O)Nc1nnsn1", "enthalpy_above_the_lowest_of_these_kcal_per_mol": 51.7}